Calculated enthalpies of homolysis of N#CC(CCl)N=O (isolated molecules, 298.15 K, some bonds left out, ±0.019 eV)

{"bond": "C-N", "radicals_formed": "N#C[CH]CCl + [N]=O", "enthalpy_of_homolysis_ev": 1.161}
{"bond": "C-C", "radicals_formed": "N#C[CH]N=O + [CH2]Cl", "enthalpy_of_homolysis_ev": 2.401}
{"bond": "C-H", "radicals_formed": "N#C[C](CCl)N=O + [H]", "enthalpy_of_homolysis_ev": 2.968}
{"bond": "C-C", "radicals_formed": "[C]#N + O=N[CH]CCl", "enthalpy_of_homolysis_ev": 3.628}